Torsional profiles of OCC=S (computed, isolated molecules, the rest relaxed at each angle, atoms numbered as in the SMILES, hydrogens last, machine-learned potential, ±0.1 kcal/mol)

O1-C2-C3-S4 angle (degrees)	energy (kcal/mol)
0	0.0
30	1.7
60	4.7
90	4.6
120	3.7
150	3.6
180	4.2
210	3.6
240	3.7
270	4.6
300	4.7
330	1.7